Bond dissociation enthalpies (computed, isolated molecules, 298.15 K, machine-learned potential, ±2 kJ/mol)

**O=C1CC(S)C(=O)O1**

bond: radicals formed | bond dissociation enthalpy (kJ/mol)
C-S: O=C1[CH]CC(=O)O1 + [SH] (sulfanyl radical) | 277
C-H: O=C1C[C](S)C(=O)O1 + [H] (hydrogen atom) | 343
S-H: O=C1CC([S])C(=O)O1 + [H] (hydrogen atom) | 374
C-H: O=C1[CH]C(S)C(=O)O1 + [H] (hydrogen atom) | 398

**OC1=CC2C=CCC1C2**

O-H: [O]C1=CC2C=CCC1C2 + [H] (hydrogen atom) | 323
C-H: OC1=CC2C=C[CH]C1C2 + [H] (hydrogen atom) | 353
C-H: OC1=CC2C=CC[C]1C2 + [H] (hydrogen atom) | 429
C-H: OC1=C[C]2C=CCC1C2 + [H] (hydrogen atom) | 433
C-H: OC1=CC2[CH]C1CC=C2 + [H] (hydrogen atom) | 436
C-H: OC1=CC2C=[C]CC1C2 + [H] (hydrogen atom) | 456
C-H: OC1=CC2[C]=CCC1C2 + [H] (hydrogen atom) | 460
C-O: [OH] (hydroxyl radical) + [C]1=CC2C=CCC1C2 | 474
C-H: OC1=[C]C2C=CCC1C2 + [H] (hydrogen atom) | 483